Reaction energies, calculated (gas phase, 298.15 K, ±0.6 to 1.3 kcal/mol):

{"reaction": "OCC1COC(Cc2ccccc2)C1 + ClCl (chlorine) → OCC1CC(Cc2ccccc2)OC1Cl + Cl (hydrogen chloride)", "heat_of_reaction_kcal_per_mol": -34.9, "delta_g_kcal_per_mol": -34.4, "log10_k": 25.2}
{"reaction": "OCC1COC(Cc2ccccc2)C1 + O[N+](=O)[O-] (nitric acid) → O=[N+]([O-])c1cccc(CC2CC(CO)CO2)c1 + O (water)", "heat_of_reaction_kcal_per_mol": -30.8, "delta_g_kcal_per_mol": -29.8, "log10_k": 21.8}
{"reaction": "CC(=O)OC(C)C(C)=O + [H][H] (hydrogen) → CC(=O)OC(C)C(C)O", "heat_of_reaction_kcal_per_mol": -15.8, "delta_g_kcal_per_mol": -6.9, "log10_k": 5.0}
{"reaction": "CC(=O)OC(C)C(C)=O + C (methane) → CC (ethane) + CC(=O)C(C)OC=O", "heat_of_reaction_kcal_per_mol": 10.5, "delta_g_kcal_per_mol": 10.3, "log10_k": -7.5}
{"reaction": "CC(C)C(O)C=CC1CO1 + Br (hydrogen bromide) → CC(C)C(O)C(Br)CC1CO1", "heat_of_reaction_kcal_per_mol": -19.0, "delta_g_kcal_per_mol": -6.8, "log10_k": 5.0}
{"reaction": "CC(C)C(O)C=CC1CO1 → CC(C)C(=O)C=CC1CO1 + [H][H] (hydrogen)", "heat_of_reaction_kcal_per_mol": 13.7, "delta_g_kcal_per_mol": 4.9, "log10_k": -3.6}
{"reaction": "O=C(NCBr)NCc1ccccc1 + O[N+](=O)[O-] (nitric acid) → O=C(NCBr)NCc1ccccc1[N+](=O)[O-] + O (water)", "heat_of_reaction_kcal_per_mol": -30.9, "delta_g_kcal_per_mol": -28.7, "log10_k": 21.0}
{"reaction": "O=C(NCBr)NCc1ccccc1 + ClCl (chlorine) → O=C(NCBr)NC(Cl)c1ccccc1 + Cl (hydrogen chloride)", "heat_of_reaction_kcal_per_mol": -29.9, "delta_g_kcal_per_mol": -29.2, "log10_k": 21.4}
{"reaction": "NC(=O)C1CCN(CO)C(=O)C1 → NC(=O)C1CCN(C=O)C(=O)C1 + [H][H] (hydrogen)", "heat_of_reaction_kcal_per_mol": 10.0, "delta_g_kcal_per_mol": 0.5, "log10_k": -0.4}
{"reaction": "NC(=O)C1CCN(CO)C(=O)C1 + ClCl (chlorine) → NC(=O)C1CCN(CO)C(=O)C1Cl + Cl (hydrogen chloride)", "heat_of_reaction_kcal_per_mol": -25.5, "delta_g_kcal_per_mol": -25.2, "log10_k": 18.5}
{"reaction": "COC1c2nnc(Cc3ccccn3)nc2CC(N(C)C)C1OC + O[N+](=O)[O-] (nitric acid) → COC1c2nnc(Cc3ncccc3[N+](=O)[O-])nc2CC(N(C)C)C1OC + O (water)", "heat_of_reaction_kcal_per_mol": -26.3, "delta_g_kcal_per_mol": -24.0, "log10_k": 17.6}
{"reaction": "O=C(O)CCC(=O)CCc1ccccc1 + CO (methanol) → COC(=O)CCC(=O)CCc1ccccc1 + O (water)", "heat_of_reaction_kcal_per_mol": -5.6, "delta_g_kcal_per_mol": -3.8, "log10_k": 2.8}
{"reaction": "O=C(O)CCC(=O)CCc1ccccc1 + C (methane) → CCCc1ccccc1 + O=CCCC(=O)O", "heat_of_reaction_kcal_per_mol": 10.2, "delta_g_kcal_per_mol": 7.1, "log10_k": -5.2}